Calculated forces (±0.00018 hartree/bohr), one bond to hydrogen stretched or pressed. Atoms in the order of the SMILES, hydrogens last

molecule,bond,relaxed length (bohr),length (bohr),"force on H, away from its neighbour (hartree/bohr)",energy above the relaxed shape (hartree)
COP(=O)(OC)O[C@@H]1C[C@H](C2CC2)CO1,C6–H21,2.050,1.804,0.1269,0.0137